Geometry (computed, isolated molecules, Å, at the energy minimum)

NN[C@H]1CC[C@@H]2CC[C@@H]21, C7H14N2:

Rotational constants (GHz): 3.383, 1.185, 1.049

23
NN[C@H]1CC[C@@H]2CC[C@@H]21 C7H14N2
H -1.20 2.95 0.97
H -1.26 -2.27 -0.56
C -0.99 0.05 0.50
C 0.10 -0.97 0.20
C 1.26 -0.12 -0.33
H 0.11 0.60 2.35
H 0.29 0.50 -2.16
C -0.48 2.15 0.84
C 0.56 0.94 -1.20
H -1.61 1.02 2.40
H 1.01 -3.23 -0.25
H 0.52 2.57 0.92
H 2.00 -0.70 -0.88
H 0.40 -1.53 1.10
C -0.70 1.28 -0.42
H 1.18 1.81 -1.39
H 1.77 0.36 0.51
C -0.74 0.92 1.75
H 1.16 -2.71 -1.79
N -0.37 -1.88 -0.84
H -1.52 1.61 -1.06
H -1.98 -0.39 0.44
N 0.49 -2.99 -1.09

NN[C@H]1CC[C@H]2CCN[C@H]2[C@H]1B(O)O, C8H18BN3O2:

Rotational constants (GHz): 0.865, 0.635, 0.474

32
NN[C@H]1CC[C@H]2CCN[C@H]2[C@H]1B(O)O C8H18BN3O2
H 1.03 -3.53 -0.53
H -1.65 1.14 -2.83
H 2.38 -0.61 0.98
H -2.05 2.51 -1.80
N 1.61 -2.78 -0.19
H -3.01 -0.24 -1.43
H -1.02 1.93 0.77
C 1.83 0.02 -0.99
N 0.74 -1.75 0.31
H 0.41 -2.00 1.23
H -1.25 -0.80 -0.14
H 0.67 -0.42 4.35
O 1.06 -0.09 3.54
O -1.17 -0.32 2.83
C 0.60 0.35 -1.83
B 0.11 0.04 2.56
H 2.45 0.91 -0.88
C -2.55 0.59 -0.89
H 0.25 2.38 -1.22
C -1.67 1.49 -1.80
C 0.58 0.55 1.13
H 0.90 0.69 -2.82
H 2.44 -0.74 -1.49
H 0.02 -0.56 -1.97
H -3.35 1.17 -0.44
H 1.24 1.41 1.31
H -1.71 -0.23 2.01
C 1.46 -0.48 0.40
N -1.68 0.06 0.18
C -0.59 1.05 0.28
C -0.27 1.42 -1.17
H 2.19 -3.14 0.56

NN[C@H]1CC[C@H]2CCN[C@@H]2[C@H]1B(O)O, C8H18BN3O2:

Rotational constants (GHz): 0.960, 0.608, 0.441

32
NN[C@H]1CC[C@H]2CCN[C@@H]2[C@H]1B(O)O C8H18BN3O2
N 2.66 -0.34 -1.22
C 0.39 -0.97 -1.31
C -1.39 -0.46 0.95
H -1.52 -1.92 -1.38
N -0.91 1.79 0.99
H -2.26 -0.25 0.33
B 1.04 1.54 -1.45
H 0.76 1.23 -3.36
H -2.69 -0.28 2.71
C -0.01 0.47 -0.94
C -0.32 0.54 0.54
H -0.22 2.53 1.01
H -0.95 0.68 -1.47
H -2.38 2.06 2.49
H 3.07 -0.64 -2.10
O 1.25 1.82 -2.78
C -0.60 -2.02 -0.80
H 1.96 -2.22 -0.95
H -0.76 1.81 3.13
H 0.44 -1.05 -2.41
H 2.13 3.08 -1.00
H -0.04 -2.09 1.29
C -0.92 -1.88 0.69
H -0.98 -0.49 3.06
H 0.60 0.30 1.10
H -1.69 -2.61 0.97
N 1.70 -1.26 -0.72
C -1.45 1.51 2.34
H 3.40 -0.23 -0.53
H -0.21 -3.02 -1.02
O 1.59 2.42 -0.55
C -1.68 -0.02 2.38

NN[C@H]1CC[C@H]2CCN[C@@H]2[C@@H]1B(O)O, C8H18BN3O2:

Rotational constants (GHz): 0.800, 0.620, 0.445

32
NN[C@H]1CC[C@H]2CCN[C@@H]2[C@@H]1B(O)O C8H18BN3O2
H 0.50 1.30 -1.28
H 2.34 -1.01 -1.96
H 1.30 -1.68 3.71
H -3.02 -0.01 -1.40
C 0.90 1.07 1.36
N 0.14 -1.10 2.20
H -0.66 -1.73 2.24
H 2.22 -0.44 0.53
H 0.19 -1.57 -0.42
C 0.35 -1.07 -2.90
H 0.54 -2.14 -2.92
H 1.47 1.16 2.28
H -1.21 0.07 -2.35
H -0.94 0.71 2.37
O -2.06 2.28 0.54
C -0.23 -0.61 -0.73
H -1.84 -0.94 0.64
C -1.15 -0.12 0.39
O -3.05 0.88 -1.04
H 0.54 2.06 1.09
B -2.11 1.06 -0.06
C 1.79 0.52 0.24
C 1.55 -0.31 -2.25
H 0.15 -0.75 -3.92
H -0.06 -0.91 4.21
N 0.67 -0.91 3.51
H 2.62 1.21 0.05
C -0.31 0.18 1.64
H 1.99 0.42 -2.92
H -2.72 2.88 0.19
C 0.94 0.33 -1.00
N -0.84 -0.82 -2.05

NN[C@H]1CC[C@H]2CCNCC[C@H]2C1, C10H21N3:

Rotational constants (GHz): 1.418, 0.497, 0.425

34
NN[C@H]1CC[C@H]2CCNCC[C@H]2C1 C10H21N3
H -0.49 -1.92 -0.15
H -2.15 3.01 -0.41
H -2.08 -1.30 -1.74
H -1.11 1.91 1.56
C -1.56 0.71 -2.18
H -0.71 1.39 -2.12
C -2.33 1.95 -0.19
H -0.20 1.76 0.09
H 1.67 -0.45 2.87
C 1.15 -0.15 1.96
C 1.81 -0.84 0.77
H -0.53 -1.15 -2.53
N 4.01 -1.15 -0.24
H -0.78 0.04 2.90
H -0.45 -1.55 2.23
H -3.33 0.52 -1.23
N -2.67 1.26 -1.42
C -0.44 -0.85 -0.41
C -1.16 -0.71 -1.76
C 1.05 -0.52 -0.52
H -1.84 0.67 -3.24
H 1.75 -1.93 0.93
H -3.21 1.92 0.45
H -2.12 -0.45 0.86
C -1.09 -0.10 0.76
N 3.22 -0.50 0.75
H 1.29 0.93 1.85
H 1.46 -1.09 -1.36
H 1.20 0.54 -0.76
H 3.46 -1.35 -1.07
C -1.11 1.42 0.58
C -0.33 -0.48 2.05
H 4.30 -2.04 0.15
H 3.32 0.50 0.58

NN[C@H]1CC[C@H]2CCNCC[C@@H]2C1, C10H21N3:

Rotational constants (GHz): 1.360, 0.508, 0.428

34
NN[C@H]1CC[C@H]2CCNCC[C@@H]2C1 C10H21N3
N 2.39 1.74 -1.20
H 0.44 -0.03 -2.06
C -2.29 -0.26 -0.05
H -2.13 0.58 -2.03
H 3.86 0.52 -0.39
H -0.09 -2.25 -0.46
C -0.19 -1.58 0.40
C -0.15 0.34 -1.22
H -2.20 -2.34 0.52
C 1.99 -0.46 -0.10
H 1.19 2.61 0.30
H -2.34 -2.84 3.11
C 1.21 2.50 -0.79
H -3.36 -0.42 -0.15
H 0.34 -2.07 1.22
C -1.68 -1.41 0.76
H -0.91 2.27 -0.66
H 2.15 -1.05 -1.01
C 0.49 -0.26 0.06
H -0.77 -2.72 2.71
C 2.83 0.80 -0.17
H -2.16 0.67 0.52
H -0.29 2.17 -2.30
H 2.36 -1.06 0.73
H 2.83 1.28 0.82
C -0.09 1.87 -1.27
H 3.15 2.38 -1.38
N -1.94 -1.15 2.17
C -1.60 -0.13 -1.40
N -1.57 -2.20 3.06
H -1.44 -0.33 2.47
H 1.28 3.50 -1.21
H -1.64 -1.09 -1.91
H 0.32 0.43 0.90